# Calculated conformers (isolated molecules, atoms numbered as in the SMILES, hydrogens last, ±0.4 kJ/mol)

## CC(=O)Nc1nncc2nncnc12

conformer	shape	relative energy (kJ/mol)
1	C1-C2-N4-C5 1°; C2-N4-C5-N6 -1°	0.0
2	C1-C2-N4-C5 -172°; C2-N4-C5-N6 127°	15.1
3	C1-C2-N4-C5 -179°; C2-N4-C5-N6 12°	19.7
4	C1-C2-N4-C5 4°; C2-N4-C5-N6 130°	24.2

## CC(=O)Nc1nnccc1NC(=O)[C@]1(NC(C)=O)CCOC1

conformer	shape	relative energy (kJ/mol)
1	C1-C2-N4-C5 169°; C2-N4-C5-N6 -138°; C9-C10-N11-C12 -16°; C10-N11-C12-O13 -10°; N11-C12-C14-N15 -28°; hydrogen bond N11-H···O3 1.79 Å	0.0
2	C1-C2-N4-C5 176°; C2-N4-C5-N6 -135°; C9-C10-N11-C12 -27°; C10-N11-C12-O13 3°; N11-C12-C14-N15 87°; hydrogen bond N11-H···O3 1.87 Å	4.3
3	C1-C2-N4-C5 -179°; C2-N4-C5-N6 -142°; C9-C10-N11-C12 -142°; C10-N11-C12-O13 2°; N11-C12-C14-N15 -173°; hydrogen bond N11-H···O21 2.00 Å; hydrogen bond N15-H···O13 2.08 Å	10.8
4	C1-C2-N4-C5 19°; C2-N4-C5-N6 32°; C9-C10-N11-C12 7°; C10-N11-C12-O13 1°; N11-C12-C14-N15 -172°; hydrogen bond N11-H···O21 2.00 Å	11.6
5	C1-C2-N4-C5 -178°; C2-N4-C5-N6 -144°; C9-C10-N11-C12 -147°; C10-N11-C12-O13 14°; N11-C12-C14-N15 49°; hydrogen bond N11-H···O18 1.80 Å	16.7

## CC(=O)Nc1nnnc(C)c1N

conformer	shape	relative energy (kJ/mol)
1	C1-C2-N4-C5 170°; C2-N4-C5-N6 -143°; C9-C11-N12-H20 16°; hydrogen bond N12-H···O3 1.84 Å	0.0
2	C1-C2-N4-C5 -14°; C2-N4-C5-N6 -19°; C9-C11-N12-H20 16°	22.1
3	C1-C2-N4-C5 -14°; C2-N4-C5-N6 -102°; C9-C11-N12-H20 -24°	27.0

## CC(=O)Nc1nnnc2[nH]ncc12

conformer	shape	relative energy (kJ/mol)
1	C1-C2-N4-C5 -177°; C2-N4-C5-N6 180°	0.0
2	C1-C2-N4-C5 0°; C2-N4-C5-N6 0°	15.5
3	C1-C2-N4-C5 -2°; C2-N4-C5-N6 -145°	27.4

## CC(=O)Nc1nnnc2cc(O)c(NC(=O)Nc3ncon3)cc12

conformer	shape	relative energy (kJ/mol)
1	C1-C2-N4-C5 1°; C2-N4-C5-N6 4°; C10-C11-O12-H30 1°; C11-C13-N14-C15 180°; C13-N14-C15-O16 -1°; hydrogen bond N14-H···N22 1.94 Å	0.0
2	C1-C2-N4-C5 -2°; C2-N4-C5-N6 -5°; C10-C11-O12-H30 -151°; C11-C13-N14-C15 -45°; C13-N14-C15-O16 11°; hydrogen bond O12-H···O16 1.67 Å; hydrogen bond N14-H···N19 1.92 Å	4.6
3	C1-C2-N4-C5 170°; C2-N4-C5-N6 -129°; C10-C11-O12-H30 1°; C11-C13-N14-C15 -171°; C13-N14-C15-O16 -2°; hydrogen bond N14-H···N19 1.95 Å	8.3
4	C1-C2-N4-C5 -9°; C2-N4-C5-N6 -125°; C10-C11-O12-H30 -1°; C11-C13-N14-C15 166°; C13-N14-C15-O16 2°; hydrogen bond N14-H···N22 1.94 Å	13.1
5	C1-C2-N4-C5 -4°; C2-N4-C5-N6 -122°; C10-C11-O12-H30 -150°; C11-C13-N14-C15 -44°; C13-N14-C15-O16 13°; hydrogen bond O12-H···O16 1.66 Å; hydrogen bond N14-H···N19 1.91 Å	17.9

## CC(=O)Nc1nnnc2cc(Sc3ccoc3)ccc12

conformer	shape	relative energy (kJ/mol)
1	C1-C2-N4-C5 -1°; C2-N4-C5-N6 0°; C10-C11-S12-C13 -8°; C11-S12-C13-C14 -76°	0.0
2	C1-C2-N4-C5 -164°; C2-N4-C5-N6 132°; C10-C11-S12-C13 -165°; C11-S12-C13-C14 72°	2.6
3	C1-C2-N4-C5 1°; C2-N4-C5-N6 3°; C10-C11-S12-C13 -165°; C11-S12-C13-C14 74°	2.9
4	C1-C2-N4-C5 -166°; C2-N4-C5-N6 132°; C10-C11-S12-C13 167°; C11-S12-C13-C14 -77°	3.0
5	C1-C2-N4-C5 -3°; C2-N4-C5-N6 -3°; C10-C11-S12-C13 161°; C11-S12-C13-C14 -73°	3.1